**Calculated bonds broken and formed (isolated molecules, 298.15 K, bond dissociation enthalpies in kcal/mol, from a machine-learned potential, ±0.6 kcal/mol)**

CC(=O)c1cccc(C(=O)OCC(=O)O)c1 + hydrogen chloride (Cl) → chloromethane (CCl) + O=Cc1cccc(C(=O)OCC(=O)O)c1: ΔH 13.8 kcal/mol
  broken: C-C in CC(=O)c1cccc(C(=O)OCC(=O)O)c1 85.7, Cl-H in hydrogen chloride (Cl) 103.0
  formed: C-Cl in chloromethane (CCl) 83.6, C-H in O=Cc1cccc(C(=O)OCC(=O)O)c1 91.3